Enthalpies of isomers (calculated, gas phase, 298.15 K)

**C5H9N3O (±1.7 kJ/mol)**

isomer: relative enthalpy (kJ/mol)
C#C[C@@H](N)C(=O)NCN: 178
C#CCNC(=O)C(N)N: 169
CCNC(=O)[C@@H](N)C#N: 32
C[C@@H](N)C(=O)NCC#N: 24
CCNC(=O)NCC#N: 10
CC(C)NC(=O)NC#N: 0

**C13H19NSi (±1 kJ/mol)**

C[Si](C)(C)/C(=C\c1ccncc1)C1CC1: 4
C[Si](C)(C)/C(=C/c1ccncc1)C1CC1: 0

**C17H27N3O2 (±1.3 kJ/mol)**

CC(=O)N[C@@H]1CCN[C@H]2CCCC[C@]21CCCc1ccno1: 22
CC(=O)N[C@@H]1CCN[C@@H]2CCCC[C@]21CCCc1ccno1: 11
CC(=O)N[C@@H]1CCN[C@H]2CCCC[C@@]21CCCc1ccno1: 1
CC(=O)N[C@@H]1CCN[C@@H]2CCCC[C@@]21CCCc1ccno1: 0

**C6H11N (±0.7 kJ/mol)**

C=CC/N=C\CC: 16
C=CC/N=C/CC: 0

**C9H16O2S2 (±2 kJ/mol)**

C=C[C@@H](C[C@H](C=C)[S@](C)=O)[S@](C)=O: 311
C=C[C@H](C[C@H](C=C)S(C)(=O)=O)SC: 202
C=C[C@@H](S/C=C/S(C)(=O)=O)C(C)C: 201
COCC(=O)C1CSCCCSC1: 159
C=C[C@@H]1CCCCS[C@H]1S(C)(=O)=O: 155
CS(=O)(=O)[C@@]12CC[C@@H]1CCCCS2: 135
OCO[C@@]12CCCS[C@H]1CCCS2: 60
CS(=O)(=O)[C@@H]1CC[C@H]2SCCC[C@@H]12: 53
COC(=O)[C@@H]1SC[C@H](C)C[C@@H]1SC: 27
CS[C@@H]1[C@@H](C(=O)O)[C@H](SC)C[C@H]1C: 0

**C7H11ClO2S (±0.9 kJ/mol)**

CS(=O)(=O)/C(=C\CCl)C1CC1: 4
CS(=O)(=O)/C(=C/CCl)C1CC1: 0